# Conformers of CN[C@@]12CCC[C@@H](OC)[C@H]1[C@H](C#N)CN(P(C)C)C2, computed (isolated molecules, atoms numbered as in the SMILES, hydrogens last, ±0.004 eV)

{"conformer": "1", "shape": "C1-N2-C3-C4 50°; C6-C7-O8-C9 -83°; C14-N15-P16-C17 39°; N2 on C3 axial; C19 on C3 equatorial; O8 on C7 axial; C11 on C10 equatorial; N2 on C3 axial; C4 on C3 equatorial; C7 on C10 equatorial; C12 on C11 equatorial; P16 on N15 axial; hydrogen bond N2-H···O8 2.03 Å", "relative_energy_ev": 0.000}
{"conformer": "2", "shape": "C1-N2-C3-C4 46°; C6-C7-O8-C9 -81°; C14-N15-P16-C17 46°; hydrogen bond N2-H···O8 2.05 Å", "relative_energy_ev": 0.263}
{"conformer": "3", "shape": "C1-N2-C3-C4 46°; C6-C7-O8-C9 -77°; C14-N15-P16-C17 109°; hydrogen bond N2-H···O8 2.04 Å", "relative_energy_ev": 0.276}
{"conformer": "4", "shape": "C1-N2-C3-C4 141°; C6-C7-O8-C9 -82°; C14-N15-P16-C17 -101°; N2 on C3 axial; C19 on C3 equatorial; O8 on C7 axial; C11 on C10 equatorial; N2 on C3 axial; C4 on C3 equatorial; C7 on C10 equatorial; C12 on C11 equatorial; P16 on N15 equatorial; hydrogen bond N2-H···O8 2.01 Å", "relative_energy_ev": 0.292}